Computed enthalpies of isomers of C14H23FN2OS (gas phase, 298.15 K, ±1.2 kJ/mol)

isomer: ΔH relative to the lowest isomer listed (kJ/mol)
- CC(=O)N[C@]1(F)C[C@@H]2NCS[C@H]3CCCCC[C@]23C1: 45
- CC(=O)N[C@]1(F)C[C@H]2NCS[C@@H]3CCCCC[C@@]23C1: 42
- CC(=O)N[C@]1(F)C[C@H]2NCS[C@@H]3CCCCC[C@]23C1: 2
- CC(=O)N[C@]1(F)C[C@H]2NCS[C@H]3CCCCC[C@]23C1: 0